Calculated bond dissociation enthalpy by substituent (isolated molecules, 298.15 K, machine-learned potential, ±0.5 kcal/mol):

substituent: molecule, product, bond dissociation enthalpy (kcal/mol)
carboxy: COC(=O)COC(=O)CC(=O)O, COC(=O)CO[C]=O + [CH2]C(=O)O, 88.2
nitrooxy: COC(=O)COC(=O)CO[N+](=O)[O-], COC(=O)CO[C]=O + [CH2]O[N+](=O)[O-], 92.2
methylthio: COC(=O)COC(=O)CSC, COC(=O)CO[C]=O + [CH2]SC, 86.7
bromo: COC(=O)COC(=O)CBr, COC(=O)CO[C]=O + [CH2]Br, 90.7
formyl: COC(=O)COC(=O)CC=O, COC(=O)CO[C]=O + [CH2]C=O, 86.3

cyano: N#CCCc1cccc(C(=O)O)c1, N#CCCc1c[c]cc(C(=O)O)c1 + [H], 113.3
formyl: O=CCCc1cccc(C(=O)O)c1, O=CCCc1c[c]cc(C(=O)O)c1 + [H], 112.9
ethynyl: C#CCCc1cccc(C(=O)O)c1, C#CCCc1c[c]cc(C(=O)O)c1 + [H], 112.9
methoxycarbonyl: COC(=O)CCc1cccc(C(=O)O)c1, COC(=O)CCc1c[c]cc(C(=O)O)c1 + [H], 112.9
methylthio: CSCCc1cccc(C(=O)O)c1, CSCCc1c[c]cc(C(=O)O)c1 + [H], 113.0

difluoromethyl: O=CCCC(=O)C(F)F, O=CC[CH]C(=O)C(F)F + [H], 92.3
dimethylamino: CN(C)C(=O)CCC=O, CN(C)C(=O)[CH]CC=O + [H], 95.9
methoxymethyl: COCC(=O)CCC=O, COCC(=O)[CH]CC=O + [H], 93.1
2-oxopropyl: CC(=O)CC(=O)CCC=O, CC(=O)CC(=O)[CH]CC=O + [H], 94.4
carboxy: O=CCCC(=O)C(=O)O, O=CC[CH]C(=O)C(=O)O + [H], 92.4